Conformers (calculated, gas phase, atoms numbered as in the SMILES, hydrogens last, from a machine-learned potential, ±0.4 kJ/mol)

**CSCC(=O)C(=O)Cc1ccc([N+](=O)[O-])cc1**

conformer: shape | energy above the lowest (kJ/mol)
1: C1-S2-C3-C4 72°; S2-C3-C4-O5 -100°; C3-C4-C6-O7 30°; C4-C6-C8-C9 71°; C6-C8-C9-C10 77° | 0.0
2: C1-S2-C3-C4 -74°; S2-C3-C4-O5 94°; C3-C4-C6-O7 -13°; C4-C6-C8-C9 85°; C6-C8-C9-C10 77° | 7.1
3: C1-S2-C3-C4 -105°; S2-C3-C4-O5 -106°; C3-C4-C6-O7 30°; C4-C6-C8-C9 74°; C6-C8-C9-C10 -97° | 7.6

**NC(=O)[C@@H]1CNCC[C@@]1(N)C(=O)Nc1ccc2c(c1)CCCCN2**

1: H25-N1-C2-O3 163°; N1-C2-C4-C5 -143°; C8-C9-N10-H35 -29°; C8-C9-C11-O12 76°; C9-C11-N13-C14 178°; C2 on C4 equatorial; N10 on C9 axial; C11 on C9 equatorial; hydrogen bond N1-H···O12 2.26 Å; hydrogen bond N10-H···O3 2.23 Å; hydrogen bond N13-H···N10 2.03 Å | 0.0
2: H25-N1-C2-O3 162°; N1-C2-C4-C5 -140°; C8-C9-N10-H35 -146°; C8-C9-C11-O12 75°; C9-C11-N13-C14 177°; C2 on C4 equatorial; N10 on C9 axial; C11 on C9 equatorial; hydrogen bond N10-H···O3 2.18 Å; hydrogen bond N13-H···N10 2.03 Å | 1.1
3: H25-N1-C2-O3 162°; N1-C2-C4-C5 -141°; C8-C9-N10-H35 -147°; C8-C9-C11-O12 76°; C9-C11-N13-C14 178°; C2 on C4 equatorial; N10 on C9 axial; C11 on C9 equatorial; hydrogen bond N1-H···O12 2.29 Å; hydrogen bond N10-H···O3 2.20 Å; hydrogen bond N13-H···N10 2.03 Å | 1.5
4: H25-N1-C2-O3 163°; N1-C2-C4-C5 -141°; C8-C9-N10-H35 -147°; C8-C9-C11-O12 75°; C9-C11-N13-C14 -180°; C2 on C4 equatorial; N10 on C9 axial; C11 on C9 equatorial; hydrogen bond N1-H···O12 2.29 Å; hydrogen bond N10-H···O3 2.20 Å; hydrogen bond N13-H···N10 2.02 Å | 9.7
5: H25-N1-C2-O3 -9°; N1-C2-C4-C5 66°; C8-C9-N10-H35 84°; C8-C9-C11-O12 -75°; C9-C11-N13-C14 179°; C2 on C4 equatorial; N10 on C9 axial; C11 on C9 equatorial; hydrogen bond N1-H···N10 2.06 Å; hydrogen bond N10-H···O12 2.15 Å; hydrogen bond N13-H···O3 2.24 Å | 18.3